Conformers (calculated, isolated molecules, atoms numbered as in the SMILES, hydrogens last, machine-learned potential, ±0.4 kJ/mol)

**Nc1ccc(C[C@H](O)[C@@H](O)C(F)F)cc1**

| conformer | shape | energy above the lowest (kJ/mol) |
| --- | --- | --- |
| 1 | H16-N1-C2-C3 156°; C4-C5-C6-C7 75°; C5-C6-C7-O8 -175°; C6-C7-O8-H23 170°; C6-C7-C9-O10 73°; hydrogen bond O10-H···O8 2.12 Å | 0.0 |
| 2 | H16-N1-C2-C3 -27°; C4-C5-C6-C7 75°; C5-C6-C7-O8 -176°; C6-C7-O8-H23 169°; C6-C7-C9-O10 73°; hydrogen bond O10-H···O8 2.12 Å | 0.0 |
| 3 | H16-N1-C2-C3 -27°; C4-C5-C6-C7 96°; C5-C6-C7-O8 -58°; C6-C7-O8-H23 55°; C6-C7-C9-O10 177°; hydrogen bond O10-H···O8 2.13 Å | 4.3 |
| 4 | H16-N1-C2-C3 27°; C4-C5-C6-C7 87°; C5-C6-C7-O8 -65°; C6-C7-O8-H23 164°; C6-C7-C9-O10 76°; hydrogen bond O10-H···O8 2.08 Å | 5.1 |
| 5 | H16-N1-C2-C3 -27°; C4-C5-C6-C7 -99°; C5-C6-C7-O8 -177°; C6-C7-O8-H23 50°; C6-C7-C9-O10 63°; hydrogen bond O10-H···O8 2.20 Å | 6.6 |

**O=C(O)c1nnoc1OCNc1ccc[nH]1**

| conformer | shape | energy above the lowest (kJ/mol) |
| --- | --- | --- |
| 1 | O1-C2-O3-H17 0°; O1-C2-C4-N5 -175°; O7-C8-O9-C10 173°; C8-O9-C10-N11 -67°; O9-C10-N11-C12 -63°; hydrogen bond N11-H···O1 2.07 Å | 0.0 |
| 2 | O1-C2-O3-H17 0°; O1-C2-C4-N5 176°; O7-C8-O9-C10 -168°; C8-O9-C10-N11 61°; O9-C10-N11-C12 63°; hydrogen bond N11-H···O1 2.09 Å | 0.0 |

**C/N=C(/COc1ccccc1)S(C)(=O)=O**

| conformer | shape | energy above the lowest (kJ/mol) |
| --- | --- | --- |
| 1 | N2-C3-C4-O5 124°; C3-C4-O5-C6 -75°; C4-O5-C6-C7 179°; N2-C3-S12-C13 -94° | 0.0 |
| 2 | N2-C3-C4-O5 -114°; C3-C4-O5-C6 -174°; C4-O5-C6-C7 177°; N2-C3-S12-C13 88° | 3.1 |
| 3 | N2-C3-C4-O5 -126°; C3-C4-O5-C6 72°; C4-O5-C6-C7 -178°; N2-C3-S12-C13 166° | 4.1 |
| 4 | N2-C3-C4-O5 116°; C3-C4-O5-C6 155°; C4-O5-C6-C7 -60°; N2-C3-S12-C13 -91° | 5.4 |

**C/N=C(\COc1ccccc1)S(C)(=O)=O**

| conformer | shape | energy above the lowest (kJ/mol) |
| --- | --- | --- |
| 1 | N2-C3-C4-O5 -31°; C3-C4-O5-C6 -69°; C4-O5-C6-C7 177°; N2-C3-S12-C13 -4° | 0.0 |
| 2 | N2-C3-C4-O5 -31°; C3-C4-O5-C6 -67°; C4-O5-C6-C7 -6°; N2-C3-S12-C13 -3° | 0.0 |
| 3 | N2-C3-C4-O5 -57°; C3-C4-O5-C6 178°; C4-O5-C6-C7 1°; N2-C3-S12-C13 0° | 8.1 |